## Isomers, calculated (isolated molecules, 298.15 K)

### C16H30N4OSi (±0.3 kcal/mol)

isomer: enthalpy above the lowest of these (kcal/mol)
C[Si](C)(C)[C@@H]1NCC[C@@H]([C@@H](O)c2ccccn2)[C@H](CN)CN1: 1.0
C[Si](C)(C)[C@@H]1NCC[C@@H]([C@@H](O)c2ccccn2)[C@@H](CN)CN1: 0.5
C[Si](C)(C)[C@@H]1NCC[C@@H]([C@H](O)c2ccccn2)[C@H](CN)CN1: 0.0
C[Si](C)(C)[C@@H]1NCC[C@H]([C@@H](O)c2ccccn2)[C@@H](CN)CN1: 0.0

### C12H15BO2 (±0.2 kcal/mol)

OB(O)c1cccc(/C=C\C2CCC2)c1: 2.5
OB(O)c1cccc(/C=C/C2CCC2)c1: 0.0

### C12H14O3 (±0.2 kcal/mol)

COc1ccc(/C=C\[C@@H](C=O)CO)cc1: 1.9
COc1ccc(/C=C/[C@@H](C=O)CO)cc1: 0.0

### C12H17NO (±0.6 kcal/mol)

ON1CCC(Cc2ccccc2)CC1: 24.4
OCC1CCN(c2ccccc2)CC1: 6.3
OC1CCN(Cc2ccccc2)CC1: 0.0

### C7H2F3N5O2 (±0.7 kcal/mol)

O=[N+]([O-])c1nnc2ccnc(C(F)(F)F)c2n1: 51.0
O=C(O)c1nnc(C(F)(F)F)c2ncnnc12: 0.0

### C12H17N5O4 (±0.3 kcal/mol)

CC(=O)N[C@@H]1CCN[C@H]1OCc1nnc(O)cc1/C=N\O: 5.7
CC(=O)N[C@@H]1CCN[C@@H]1OCc1nnc(O)cc1/C=N/O: 3.0
CC(=O)N[C@@H]1CCN[C@H]1OCc1nnc(O)cc1/C=N/O: 2.2
CC(=O)N[C@@H]1CCN[C@@H]1OCc1nnc(O)cc1/C=N\O: 0.0

### C10H15N3O2S (±0.3 kcal/mol)

N[C@@H]1CNC[C@@H]1CNc1cscc1C(=O)O: 0.8
N[C@@H]1CNC[C@H]1CNc1cscc1C(=O)O: 0.0

### C5H8O3S (±0.19 kcal/mol)

O=C(O)[C@@H]1CO[C@H](S)C1: 0.5
O=C(O)[C@@H]1CO[C@@H](S)C1: 0.0